# Calculated conformers (isolated molecules, atoms numbered as in the SMILES, hydrogens last, ±0.1 kcal/mol)

## CC[C@]1(O)CC[C@H]2CC[C@@H](CO)[C@@]2(/N=C/c2nnns2)[C@H]1NN

{"conformer": "1", "shape": "C1-C2-C3-O4 -177°; C2-C3-O4-H29 106°; C9-C10-C11-O12 -173°; C10-C11-O12-H42 -3°; C10-C13-N14-C15 -99°; hydrogen bond O4-H···O12 1.76 Å", "relative_energy_kcal_per_mol": 0.00}
{"conformer": "2", "shape": "C1-C2-C3-O4 62°; C2-C3-O4-H29 70°; C9-C10-C11-O12 50°; C10-C11-O12-H42 16°; C10-C13-N14-C15 -68°", "relative_energy_kcal_per_mol": 1.51}
{"conformer": "3", "shape": "C1-C2-C3-O4 -180°; C2-C3-O4-H29 74°; C9-C10-C11-O12 -166°; C10-C11-O12-H42 167°; C10-C13-N14-C15 -15°; C2 on C3 equatorial; O4 on C3 axial; C8 on C7 equatorial; C10 on C13 axial; N14 on C13 equatorial; N22 on C21 equatorial; hydrogen bond N22-H···O12 2.03 Å", "relative_energy_kcal_per_mol": 2.18}
{"conformer": "4", "shape": "C1-C2-C3-O4 -176°; C2-C3-O4-H29 73°; C9-C10-C11-O12 -76°; C10-C11-O12-H42 66°; C10-C13-N14-C15 -103°; C2 on C3 equatorial; O4 on C3 axial; C8 on C7 equatorial; C10 on C13 axial; N14 on C13 equatorial; N22 on C21 equatorial", "relative_energy_kcal_per_mol": 2.28}
{"conformer": "5", "shape": "C1-C2-C3-O4 62°; C2-C3-O4-H29 97°; C9-C10-C11-O12 -170°; C10-C11-O12-H42 -6°; C10-C13-N14-C15 -160°; hydrogen bond O4-H···O12 1.79 Å", "relative_energy_kcal_per_mol": 2.66}

## CC[C@]1(O)CCS[C@H](Oc2ccc(P(C)C)cn2)C1

{"conformer": "1", "shape": "C1-C2-C3-O4 61°; C2-C3-O4-H25 -62°; S7-C8-O9-C10 74°; C8-O9-C10-C11 -172°; C12-C13-P14-C15 131°; C2 on C3 axial; O4 on C3 equatorial; O9 on C8 axial", "relative_energy_kcal_per_mol": 0.00}
{"conformer": "2", "shape": "C1-C2-C3-O4 -59°; C2-C3-O4-H25 -59°; S7-C8-O9-C10 82°; C8-O9-C10-C11 -171°; C12-C13-P14-C15 -50°; C2 on C3 equatorial; O4 on C3 axial; O9 on C8 equatorial", "relative_energy_kcal_per_mol": 0.25}
{"conformer": "3", "shape": "C1-C2-C3-O4 -178°; C2-C3-O4-H25 -51°; S7-C8-O9-C10 153°; C8-O9-C10-C11 -178°; C12-C13-P14-C15 53°; C2 on C3 equatorial; O4 on C3 axial; O9 on C8 equatorial", "relative_energy_kcal_per_mol": 1.06}
{"conformer": "4", "shape": "C1-C2-C3-O4 -178°; C2-C3-O4-H25 -53°; S7-C8-O9-C10 85°; C8-O9-C10-C11 -173°; C12-C13-P14-C15 -73°; C2 on C3 equatorial; O4 on C3 axial; O9 on C8 equatorial", "relative_energy_kcal_per_mol": 1.17}
{"conformer": "5", "shape": "C1-C2-C3-O4 60°; C2-C3-O4-H25 179°; S7-C8-O9-C10 85°; C8-O9-C10-C11 -174°; C12-C13-P14-C15 50°; C2 on C3 equatorial; O4 on C3 axial; O9 on C8 equatorial", "relative_energy_kcal_per_mol": 1.23}

## CC[C@]1(OC(=O)c2ncc[nH]2)CSCCCC[C@@H]1OB(O)O

{"conformer": "1", "shape": "C1-C2-C3-O4 -58°; C2-C3-O4-C5 -69°; C3-O4-C5-O6 3°; O4-C5-C7-N8 -176°; C17-C18-O19-B20 83°", "relative_energy_kcal_per_mol": 0.00}
{"conformer": "2", "shape": "C1-C2-C3-O4 64°; C2-C3-O4-C5 180°; C3-O4-C5-O6 -2°; O4-C5-C7-N8 -177°; C17-C18-O19-B20 126°; hydrogen bond O21-H···O6 2.14 Å", "relative_energy_kcal_per_mol": 0.47}
{"conformer": "3", "shape": "C1-C2-C3-O4 57°; C2-C3-O4-C5 179°; C3-O4-C5-O6 -4°; O4-C5-C7-N8 -7°; C17-C18-O19-B20 109°; hydrogen bond O22-H···O6 1.98 Å", "relative_energy_kcal_per_mol": 1.76}
{"conformer": "4", "shape": "C1-C2-C3-O4 40°; C2-C3-O4-C5 58°; C3-O4-C5-O6 -4°; O4-C5-C7-N8 174°; C17-C18-O19-B20 125°", "relative_energy_kcal_per_mol": 1.84}
{"conformer": "5", "shape": "C1-C2-C3-O4 58°; C2-C3-O4-C5 42°; C3-O4-C5-O6 -41°; O4-C5-C7-N8 -11°; C17-C18-O19-B20 101°", "relative_energy_kcal_per_mol": 4.49}